# Reaction enthalpies from bond strengths, computed (gas phase, 298.15 K, bond dissociation enthalpies in kcal/mol, machine-learned potential, ±0.5 kcal/mol)

Cc1ccc(C=C(O)Cc2ccc(Cl)cc2)cc1 + chlorine, ClCl → Cc1ccc(C=C(O)CCl)cc1 + Clc1ccc(Cl)cc1
Broken: C-C in Cc1ccc(C=C(O)Cc2ccc(Cl)cc2)cc1 87.6, Cl-Cl in chlorine, ClCl 57.8
Formed: C-Cl in Cc1ccc(C=C(O)CCl)cc1 67.0, C-Cl in Clc1ccc(Cl)cc1 96.9
ΔH = 145.4 - 163.9 = -18.5 kcal/mol

N#CCC=C(O)CC(F)F + hydrogen, [H][H] → hydrogen cyanide, C#N + CC=C(O)CC(F)F
Broken: C-C in N#CCC=C(O)CC(F)F 104.1, H-H in hydrogen, [H][H] 104.1
Formed: C-H in hydrogen cyanide, C#N 126.3, C-H in CC=C(O)CC(F)F 85.6
ΔH = 208.2 - 211.9 = -3.7 kcal/mol

N#CCC=C(O)CCC#N + hydrogen sulfide, S → N#CCS + CC(O)=CCC#N
Broken: C-C in N#CCC=C(O)CCC#N 70.8, S-H in hydrogen sulfide, S 90.9
Formed: C-S in N#CCS 64.4, C-H in CC(O)=CCC#N 89.3
ΔH = 161.7 - 153.7 = 8.0 kcal/mol

N#CCCC(O)=Cc1cccs1 + bromine, BrBr → OC(=Cc1cccs1)CBr + N#CCBr
Broken: C-C in N#CCCC(O)=Cc1cccs1 65.5, Br-Br in bromine, BrBr 46.0
Formed: C-Br in OC(=Cc1cccs1)CBr 52.8, C-Br in N#CCBr 58.0
ΔH = 111.5 - 110.8 = 0.7 kcal/mol

NC(=O)CC(O)=CCF + chlorine, ClCl → hydrogen chloride, Cl + NC(=O)CC(O)=CC(F)Cl
Broken: H-C in NC(=O)CC(O)=CCF 85.1, Cl-Cl in chlorine, ClCl 57.8
Formed: H-Cl in hydrogen chloride, Cl 103.0, C-Cl in NC(=O)CC(O)=CC(F)Cl 71.5
ΔH = 142.9 - 174.5 = -31.6 kcal/mol